Calculated enthalpies of homolysis of C[Si](C)(C)C(O)C(=O)CO (isolated molecules, 298.15 K, ±0.5 kcal/mol)

bond  radicals formed                                      enthalpy of homolysis (kcal/mol)
O-H   C[Si](C)(C)C(O)C(=O)C[O] + hydrogen atom ([H])       107.3
C-H   [CH2][Si](C)(C)C(O)C(=O)CO + hydrogen atom ([H])     101.4
O-H   C[Si](C)(C)C([O])C(=O)CO + hydrogen atom ([H])       95.2
C-Si  methyl radical ([CH3]) + C[Si](C)C(O)C(=O)CO         92.3
C-O   [CH2]C(=O)C(O)[Si](C)(C)C + hydroxyl radical ([OH])  88.8
C-O   C[Si](C)(C)[CH]C(=O)CO + hydroxyl radical ([OH])     85.1
C-C   C[Si](C)(C)C(O)[C]=O + [CH2]O                        83.2
C-H   C[Si](C)(C)[C](O)C(=O)CO + hydrogen atom ([H])       81.5
C-C   C[Si](C)(C)[CH]O + O=[C]CO                           81.3
C-H   C[Si](C)(C)C(O)C(=O)[CH]O + hydrogen atom ([H])      80.7
C-Si  C[Si](C)C + O=C([CH]O)CO                             71.1